## Proton affinities (calculated, isolated molecules, 298.15 K, machine-learned potential, ±0.6 kcal/mol)

### CS(=O)(=O)c1ccc2ccc(CN)cc2n1

| ion formed | atom | proton affinity (kcal/mol) |
| --- | --- | --- |
| CS(=O)(=O)c1ccc2ccc(CN)cc2[nH+]1 | N | 225.2 |
| CS(=O)(=O)c1ccc2ccc(C[NH3+])cc2n1 | N | 215.4 |
| CS(=O)(=[OH+])c1ccc2ccc(CN)cc2n1 | O | 207.8 |

### CS(=O)(=O)c1ccc2ccc(CO)cc2n1

| ion formed | atom | proton affinity (kcal/mol) |
| --- | --- | --- |
| CS(=O)(=O)c1ccc2ccc(CO)cc2[nH+]1 | N | 224.3 |
| CS(=O)(=[OH+])c1ccc2ccc(CO)cc2n1 | O | 207.2 |
| CS(=O)(=O)c1ccc2ccc(C[OH2+])cc2n1 | O | 186.0 |

### CS(=O)(=O)c1ccc2ccc(CO)nc2c1

| ion formed | atom | proton affinity (kcal/mol) |
| --- | --- | --- |
| CS(=O)(=O)c1ccc2ccc(CO)[nH+]c2c1 | N | 225.9 |
| CS(=O)(=[OH+])c1ccc2ccc(CO)nc2c1 | O | 198.3 |

### CS(=O)(=O)c1ccc2ccc(Cl)nc2c1

| ion formed | atom | proton affinity (kcal/mol) |
| --- | --- | --- |
| CS(=O)(=O)c1ccc2ccc(Cl)[nH+]c2c1 | N | 215.1 |
| CS(=O)(=[OH+])c1ccc2ccc(Cl)nc2c1 | O | 197.1 |

### CS(=O)(=O)c1ccc2ccc(F)cc2n1

| ion formed | atom | proton affinity (kcal/mol) |
| --- | --- | --- |
| CS(=O)(=O)c1ccc2ccc(F)cc2[nH+]1 | N | 217.9 |
| CS(=O)(=[OH+])c1ccc2ccc(F)cc2n1 | O | 202.4 |

### CS(=O)(=O)c1ccc2ccc(F)nc2c1

| ion formed | atom | proton affinity (kcal/mol) |
| --- | --- | --- |
| CS(=O)(=O)c1ccc2ccc(F)[nH+]c2c1 | N | 211.0 |
| CS(=O)(=[OH+])c1ccc2ccc(F)nc2c1 | O | 196.9 |

### CS(=O)(=O)c1ccc2ccc(S(C)(=O)=O)nc2c1

| ion formed | atom | proton affinity (kcal/mol) |
| --- | --- | --- |
| CS(=O)(=O)c1ccc2ccc(S(C)(=O)=O)[nH+]c2c1 | N | 214.7 |
| CS(=O)(=O)c1ccc2ccc(S(C)(=O)=[OH+])nc2c1 | O | 199.7 |
| CS(=O)(=O)c1ccc2ccc(S(C)(=O)=[OH+])cc2n1 | O | 193.9 |

### CS(=O)(=O)c1ccc2ccc(S)cc2n1

| ion formed | atom | proton affinity (kcal/mol) |
| --- | --- | --- |
| CS(=O)(=O)c1ccc2ccc(S)cc2[nH+]1 | N | 221.7 |
| CS(=O)(=[OH+])c1ccc2ccc(S)cc2n1 | O | 205.0 |
| CS(=O)(=O)c1ccc2ccc([SH2+])cc2n1 | S | 183.6 |